Acidities, computed (gas phase, 298.15 K, ±0.6 kcal/mol)

CCC1Cc2csc(S(N)(=O)=O)c2C1

| ion formed | atom | deprotonation enthalpy (kcal/mol) |
| --- | --- | --- |
| CCC1Cc2csc(S([NH-])(=O)=O)c2C1 | N | 339.6 |

CCC1Cc2nnoc2C(Cl)C1COc1cc(O)nnn1

| ion formed | atom | deprotonation enthalpy (kcal/mol) |
| --- | --- | --- |
| CCC1Cc2nnoc2C(Cl)C1COc1cc([O-])nnn1 | O | 323.5 |

CCC1NCCC1C(N)C#Cc1ccnnc1CN

| ion formed | atom | deprotonation enthalpy (kcal/mol) |
| --- | --- | --- |
| CCC1NCCC1C([NH-])C#Cc1ccnnc1CN | N | 369.4 |
| CCC1[N-]CCC1C(N)C#Cc1ccnnc1CN | N | 371.8 |
| CCC1NCCC1C(N)C#Cc1ccnnc1C[NH-] | N | 373.2 |

CCC1NCCCO1

| ion formed | atom | deprotonation enthalpy (kcal/mol) |
| --- | --- | --- |
| CCC1[N-]CCCO1 | N | 382.3 |

CCC1OCCCC1N

| ion formed | atom | deprotonation enthalpy (kcal/mol) |
| --- | --- | --- |
| CCC1OCCCC1[NH-] | N | 389.7 |